**Computed tautomers (isolated molecules, 298.15 K, machine-learned potential, ±0.5 kcal/mol)**

| tautomer A | tautomer B | ΔH (A to B) (kcal/mol) | ΔG (A to B) (kcal/mol) |
| --- | --- | --- | --- |
| CC(C)(C)C1CC(C#N)C(=O)O1 | CC(C)(C)C1CC(C#N)=C(O)O1 | 14.4 | 14.4 |